**Computed bond lengths and angles (gas phase, atoms numbered as in the SMILES, hydrogens last)**

C=C/C=C/N(C)CC(F)(F)F:

| bond | length (Å) |
| --- | --- |
| C1=C2 | 1.340 |
| C2-C3 | 1.448 |
| C3=C4 | 1.347 |
| C4-N5 | 1.380 |
| N5-C6 | 1.446 |
| N5-C7 | 1.433 |
| C7-C8 | 1.519 |
| C8-F9 | 1.338 |
| C8-F10 | 1.338 |
| C8-F11 | 1.334 |
| C1-H12 | 1.082 |
| C1-H13 | 1.079 |
| C2-H14 | 1.085 |
| C3-H15 | 1.082 |
| C4-H16 | 1.084 |
| C6-H17 | 1.087 |
| C6-H18 | 1.089 |
| C6-H19 | 1.094 |
| C7-H20 | 1.090 |
| C7-H21 | 1.090 |

| angle | value (degrees) |
| --- | --- |
| C1-C2-C3 | 124.6 |
| C2-C3-C4 | 121.5 |
| C3-C4-N5 | 126.4 |
| C4-N5-C6 | 118.4 |
| C4-N5-C7 | 118.2 |
| C6-N5-C7 | 118.4 |
| N5-C7-C8 | 114.7 |
| C7-C8-F9 | 111.9 |
| C7-C8-F10 | 110.3 |
| C7-C8-F11 | 111.9 |
| F9-C8-F10 | 107.5 |
| F9-C8-F11 | 107.3 |
| F10-C8-F11 | 107.7 |

C=C/C=C\N(C)CC(F)(F)F:

| bond | length (Å) |
| --- | --- |
| C1=C2 | 1.342 |
| C2-C3 | 1.451 |
| C3=C4 | 1.351 |
| C4-N5 | 1.381 |
| N5-C6 | 1.446 |
| N5-C7 | 1.432 |
| C7-C8 | 1.518 |
| C8-F9 | 1.333 |
| C8-F10 | 1.338 |
| C8-F11 | 1.339 |
| C1-H12 | 1.082 |
| C1-H13 | 1.079 |
| C2-H14 | 1.080 |
| C3-H15 | 1.083 |
| C4-H16 | 1.083 |
| C6-H17 | 1.092 |
| C6-H18 | 1.088 |
| C6-H19 | 1.088 |
| C7-H20 | 1.090 |
| C7-H21 | 1.090 |

| angle | value (degrees) |
| --- | --- |
| C1-C2-C3 | 122.6 |
| C2-C3-C4 | 131.4 |
| C3-C4-N5 | 131.4 |
| C4-N5-C6 | 122.3 |
| C4-N5-C7 | 117.7 |
| C6-N5-C7 | 117.8 |
| N5-C7-C8 | 114.2 |
| C7-C8-F9 | 111.9 |
| C7-C8-F10 | 111.7 |
| C7-C8-F11 | 110.4 |
| F9-C8-F10 | 107.4 |
| F9-C8-F11 | 107.7 |
| F10-C8-F11 | 107.5 |

C=C/C=C\N(C)CCC#N:

| bond | length (Å) |
| --- | --- |
| C1=C2 | 1.341 |
| C2-C3 | 1.452 |
| C3=C4 | 1.353 |
| C4-N5 | 1.382 |
| N5-C6 | 1.445 |
| N5-C7 | 1.444 |
| C7-C8 | 1.539 |
| C8-C9 | 1.460 |
| C9#N10 | 1.156 |
| C1-H11 | 1.079 |
| C1-H12 | 1.082 |
| C2-H13 | 1.080 |
| C3-H14 | 1.083 |
| C4-H15 | 1.084 |
| C6-H16 | 1.096 |
| C6-H17 | 1.087 |
| C6-H18 | 1.089 |
| C7-H19 | 1.090 |
| C7-H20 | 1.090 |
| C8-H21 | 1.090 |
| C8-H22 | 1.090 |

| angle | value (degrees) |
| --- | --- |
| C1-C2-C3 | 122.4 |
| C2-C3-C4 | 131.7 |
| C3-C4-N5 | 132.1 |
| C4-N5-C6 | 121.1 |
| C4-N5-C7 | 115.7 |
| C6-N5-C7 | 115.8 |
| N5-C7-C8 | 112.7 |
| C7-C8-C9 | 111.1 |
| C8-C9-N10 | 177.5 |